Heats of reaction (calculated, gas phase, 298.15 K, machine-learned potential, ±0.03 eV)

{"reaction": "CC(=O)CC(=O)C=CC[N+](=O)[O-] + hydrogen, [H][H] -> CC(O)CC(=O)C=CC[N+](=O)[O-]", "type": "hydrogenation of the C=O bond", "delta_h_ev": -0.710, "gibbs_energy_of_reaction_ev": -0.309}
{"reaction": "CC(=O)CC(=O)C=CC[N+](=O)[O-] + hydrogen chloride, Cl -> CC(=O)CC(=O)C(Cl)CC[N+](=O)[O-]", "type": "addition of hydrogen chloride to the C=C bond", "delta_h_ev": -0.647, "gibbs_energy_of_reaction_ev": -0.160}
{"reaction": "CC(=O)CC(=O)C=CC[N+](=O)[O-] + water, O -> CC(O)(O)CC(=O)C=CC[N+](=O)[O-]", "type": "hydration of the carbonyl group", "delta_h_ev": -0.306, "gibbs_energy_of_reaction_ev": 0.227}
{"reaction": "CC(=O)CC(=O)C=CC[N+](=O)[O-] + hydroxylamine, NO -> CC(=O)CC(C=CC[N+](=O)[O-])=NO + water, O", "type": "oxime formation", "delta_h_ev": -0.562, "gibbs_energy_of_reaction_ev": -0.487}
{"reaction": "CC(=O)CC(=O)C=CC[N+](=O)[O-] + methane, C -> C=CC(=O)CC(C)=O + CC[N+](=O)[O-]", "type": "exchange of groups with methane", "delta_h_ev": 0.110, "gibbs_energy_of_reaction_ev": 0.010}
{"reaction": "CC(=O)CC(=O)C=CC[N+](=O)[O-] + hydroxylamine, NO -> CC(CC(=O)C=CC[N+](=O)[O-])=NO + water, O", "type": "oxime formation", "delta_h_ev": -0.482, "gibbs_energy_of_reaction_ev": -0.414}
{"reaction": "CC(=O)CC(=O)C=CC[N+](=O)[O-] + hydrogen bromide, Br -> CC(=O)CC(=O)C(Br)CC[N+](=O)[O-]", "type": "addition of hydrogen bromide to the C=C bond", "delta_h_ev": -0.692, "gibbs_energy_of_reaction_ev": -0.227}
{"reaction": "CC(=O)CC(=O)C=CC[N+](=O)[O-] + chlorine, ClCl -> CC(=O)CC(=O)C=CC(Cl)[N+](=O)[O-] + hydrogen chloride, Cl", "type": "chlorination of a saturated carbon", "delta_h_ev": -0.983, "gibbs_energy_of_reaction_ev": -0.962}